Calculated bond lengths and angles (isolated molecules, atoms numbered as in the SMILES, hydrogens last)

**FC(F)(F)Oc1nccc2ccncc12**

bond: length (Å)
- F1-C2: 1.322
- C2-F3: 1.322
- C2-F4: 1.323
- C2-O5: 1.365
- O5-C6: 1.374
- C6:N7: 1.291
- N7:C8: 1.366
- C8:C9: 1.364
- C9:C10: 1.418
- C10:C11: 1.411
- C11:C12: 1.371
- C12:N13: 1.358
- N13:C14: 1.315
- C14:C15: 1.414
- C15:C6: 1.422
- C15:C10: 1.407

angle: value (degrees)
- F1-C2-F3: 108.9
- F1-C2-F4: 108.3
- F1-C2-O5: 112.6
- F3-C2-F4: 108.4
- F3-C2-O5: 112.5
- F4-C2-O5: 106.0
- C2-O5-C6: 119.9
- O5-C6-N7: 120.4
- O5-C6-C15: 114.2
- N7-C6-C15: 125.5
- C6-N7-C8: 117.2
- N7-C8-C9: 123.8
- C8-C9-C10: 118.7
- C9-C10-C11: 124.7

**FC(F)(F)Oc1ncccc1C(F)(F)Cl**

bond: length (Å)
- F1-C2: 1.321
- C2-F3: 1.323
- C2-F4: 1.323
- C2-O5: 1.366
- O5-C6: 1.369
- C6:N7: 1.309
- N7:C8: 1.340
- C8:C9: 1.382
- C9:C10: 1.392
- C10:C11: 1.383
- C11-C12: 1.503
- C12-F13: 1.343
- C12-F14: 1.339
- C12-Cl15: 1.769
- C11:C6: 1.401

angle: value (degrees)
- F1-C2-F3: 108.5
- F1-C2-F4: 108.4
- F1-C2-O5: 106.0
- F3-C2-F4: 108.9
- F3-C2-O5: 112.4
- F4-C2-O5: 112.5
- C2-O5-C6: 120.2
- O5-C6-N7: 119.8
- O5-C6-C11: 115.6
- N7-C6-C11: 124.6
- C6-N7-C8: 117.5
- N7-C8-C9: 123.2
- C8-C9-C10: 118.3
- C9-C10-C11: 119.3

**FC(F)(F)Oc1ncccc1Oc1cccc2cccnc12**

bond: length (Å)
- F1-C2: 1.327
- C2-F3: 1.323
- C2-F4: 1.326
- C2-O5: 1.357
- O5-C6: 1.381
- C6:N7: 1.307
- N7:C8: 1.340
- C8:C9: 1.383
- C9:C10: 1.391
- C10:C11: 1.380
- C11-O12: 1.367
- O12-C13: 1.376
- C13:C14: 1.369
- C14:C15: 1.410
- C15:C16: 1.370
- C16:C17: 1.415
- C17:C18: 1.414
- C18:C19: 1.368
- C19:C20: 1.412
- C20:N21: 1.314
- N21:C22: 1.359
- C11:C6: 1.399
- C22:C13: 1.422
- C22:C17: 1.418

angle: value (degrees)
- F1-C2-F3: 108.5
- F1-C2-F4: 108.3
- F1-C2-O5: 112.4
- F3-C2-F4: 108.0
- F3-C2-O5: 113.1
- F4-C2-O5: 106.4
- C2-O5-C6: 119.6
- O5-C6-N7: 119.7
- O5-C6-C11: 115.8
- N7-C6-C11: 124.5
- C6-N7-C8: 117.9
- N7-C8-C9: 122.6
- C8-C9-C10: 118.7
- C9-C10-C11: 119.1